**Conformers of CC(=O)C[C@H]1CC[C@@H]1c1ccco1, computed (isolated molecules, atoms numbered as in the SMILES, hydrogens last, ±0.004 eV)**

{"conformer": "1", "shape": "C1-C2-C4-C5 -63°; C2-C4-C5-C6 -162°; C7-C8-C9-C10 137°", "energy_above_the_lowest_ev": 0.000}
{"conformer": "2", "shape": "C1-C2-C4-C5 -177°; C2-C4-C5-C6 71°; C7-C8-C9-C10 -7°", "energy_above_the_lowest_ev": 0.039}
{"conformer": "3", "shape": "C1-C2-C4-C5 82°; C2-C4-C5-C6 66°; C7-C8-C9-C10 130°", "energy_above_the_lowest_ev": 0.046}
{"conformer": "4", "shape": "C1-C2-C4-C5 -174°; C2-C4-C5-C6 -57°; C7-C8-C9-C10 129°", "energy_above_the_lowest_ev": 0.059}